# Bonds broken and formed (computed, isolated molecules, 298.15 K, bond dissociation enthalpies in kJ/mol, ±3 kJ/mol)

CC(C)(C)c1cc2cccc(C=O)c2[nH]1 + Cl (hydrogen chloride) -> CC(C)(CCl)c1cc2cccc(C=O)c2[nH]1 + [H][H] (hydrogen)
Broken: C-H in CC(C)(C)c1cc2cccc(C=O)c2[nH]1 428.3, Cl-H in Cl (hydrogen chloride) 431.1
Formed: C-Cl in CC(C)(CCl)c1cc2cccc(C=O)c2[nH]1 356.2, H-H in [H][H] (hydrogen) 435.4
ΔH = 859.4 - 791.6 = 67.8 kJ/mol

CC(C)(C)c1cc2cccc(Cl)c2[nH]1 + S (hydrogen sulfide) -> CS (methanethiol) + CC(C)c1cc2cccc(Cl)c2[nH]1
Broken: C-C in CC(C)(C)c1cc2cccc(Cl)c2[nH]1 309.2, S-H in S (hydrogen sulfide) 380.5
Formed: C-S in CS (methanethiol) 311.1, C-H in CC(C)c1cc2cccc(Cl)c2[nH]1 345.7
ΔH = 689.7 - 656.8 = 32.9 kJ/mol